# Conformers, computed (gas phase, atoms numbered as in the SMILES, hydrogens last, machine-learned potential, ±0.4 kJ/mol)

## C[P@]([C@H]1C[C@@H]2C[C@]2(SCOc2cncnn2)C1)[C@H](CO)NN

conformer: shape, energy above the lowest (kJ/mol)
- 1: C1-P2-C3-C4 75°; C6-C7-S8-C9 138°; C7-S8-C9-O10 74°; S8-C9-O10-C11 72°; C9-O10-C11-C12 -170°, 0.0
- 2: C1-P2-C3-C4 -161°; C6-C7-S8-C9 147°; C7-S8-C9-O10 -71°; S8-C9-O10-C11 156°; C9-O10-C11-C12 -171°, 6.5
- 3: C1-P2-C3-C4 81°; C6-C7-S8-C9 152°; C7-S8-C9-O10 -76°; S8-C9-O10-C11 166°; C9-O10-C11-C12 -174°, 9.6
- 4: C1-P2-C3-C4 69°; C6-C7-S8-C9 142°; C7-S8-C9-O10 -137°; S8-C9-O10-C11 78°; C9-O10-C11-C12 -170°, 16.8
- 5: C1-P2-C3-C4 -58°; C6-C7-S8-C9 131°; C7-S8-C9-O10 77°; S8-C9-O10-C11 -175°; C9-O10-C11-C12 179°, 17.7

## C=C(/C=C/[SiH3])c1ccc(N)cc1

- 1: C1-C2-C3-C4 -168°; C1-C2-C6-C7 -128°; C8-C9-N10-H22 -26°, 0.0
- 2: C1-C2-C3-C4 -179°; C1-C2-C6-C7 -90°; C8-C9-N10-H22 -27°, 3.4
- 3: C1-C2-C3-C4 180°; C1-C2-C6-C7 -90°; C8-C9-N10-H22 27°, 3.4
- 4: C1-C2-C3-C4 -38°; C1-C2-C6-C7 -31°; C8-C9-N10-H22 -156°, 6.2

## C=C(/C=C\[SiH3])c1ccc(N)cc1

- 1: C1-C2-C3-C4 -47°; C1-C2-C6-C7 151°; C8-C9-N10-H22 -25°, 0.0
- 2: C1-C2-C3-C4 -180°; C1-C2-C6-C7 -89°; C8-C9-N10-H22 -156°, 4.2
- 3: C1-C2-C3-C4 -47°; C1-C2-C6-C7 38°; C8-C9-N10-H22 155°, 6.8
- 4: C1-C2-C3-C4 -43°; C1-C2-C6-C7 41°; C8-C9-N10-H22 156°, 6.9

## CCO[C@H]1C[C@H](C(F)(F)F)N(C)C1

- 1: C1-C2-O3-C4 -179°; C2-O3-C4-C5 78°; C5-C6-C7-F8 176°, 0.0
- 2: C1-C2-O3-C4 -68°; C2-O3-C4-C5 101°; C5-C6-C7-F8 -174°, 2.5
- 3: C1-C2-O3-C4 -178°; C2-O3-C4-C5 167°; C5-C6-C7-F8 -59°, 4.2
- 4: C1-C2-O3-C4 82°; C2-O3-C4-C5 80°; C5-C6-C7-F8 57°, 5.6
- 5: C1-C2-O3-C4 78°; C2-O3-C4-C5 71°; C5-C6-C7-F8 -58°, 10.8

## CCO[C@H]1C[C@@H](C(F)(F)F)N(C)C1

- 1: C1-C2-O3-C4 -178°; C2-O3-C4-C5 167°; C5-C6-C7-F8 -60°, 0.0
- 2: C1-C2-O3-C4 178°; C2-O3-C4-C5 73°; C5-C6-C7-F8 -175°, 0.1
- 3: C1-C2-O3-C4 -178°; C2-O3-C4-C5 167°; C5-C6-C7-F8 62°, 0.1
- 4: C1-C2-O3-C4 176°; C2-O3-C4-C5 -66°; C5-C6-C7-F8 -59°, 2.5
- 5: C1-C2-O3-C4 -178°; C2-O3-C4-C5 78°; C5-C6-C7-F8 -177°, 3.4

## C=Cc1ccc(S)c(C)c1

- 1: C1-C2-C3-C4 -5°; C5-C6-S7-H16 150°, 0.0
- 2: C1-C2-C3-C4 -167°; C5-C6-S7-H16 147°, 0.2